## Interaction energies, computed (isolated molecules, molecules kept rigid in the shapes that they have in contact, zero with the same shapes far apart, ±0.1 kcal/mol)

### CN(C)[C@@H](O)Cl and c1ccoc1 (furan), H···O

distance (Å): energy (kcal/mol)
1.51: -1.0
1.71: -4.7
1.91: -5.5
2.11: -5.1
2.31: -4.3
2.61: -3.1
2.91: -2.2
3.41: -1.2
3.91: -0.7
4.91: -0.3
5.91: -0.1
7.91: 0.0

### CONC(N)=O and Nc1ccccc1 (aniline), H···N

1.83: -2.9
2.03: -6.2
2.23: -7.0
2.43: -6.6
2.63: -5.8
2.93: -4.5
3.23: -3.4
3.73: -2.1
4.23: -1.4
5.23: -0.6
6.23: -0.4
8.23: -0.2

### N[C@@H]1C=COC1 and CCO (ethanol), N···H

1.55: -3.1
1.75: -7.2
1.95: -8.1
2.15: -7.6
2.35: -6.6
2.65: -5.0
2.95: -3.7
3.45: -2.2
3.95: -1.3
4.95: -0.5
5.95: -0.2
7.95: -0.1

### COC[SiH2]C and CSC (dimethyl sulfide), C···S

3.44: -2.1
3.64: -3.8
3.84: -4.3
4.04: -4.0
4.24: -3.5
4.54: -2.7
4.84: -2.0
5.34: -1.2
5.84: -0.8
6.84: -0.3
7.84: -0.2
9.84: -0.1

### CC#CN1CC1 and c1cnc[nH]1, N···H

1.57: -3.1
1.77: -6.9
1.97: -7.8
2.17: -7.3
2.37: -6.4
2.67: -5.0
2.97: -3.8
3.47: -2.4
3.97: -1.6
4.97: -0.8
5.97: -0.5
7.97: -0.2

### OCC[C@@H](F)Cl and CC(C)=O (acetone), H···O

1.46: -2.6
1.66: -7.1
1.86: -8.1
2.06: -7.6
2.26: -6.6
2.56: -5.1
2.86: -3.8
3.36: -2.4
3.86: -1.5
4.86: -0.7
5.86: -0.4
7.86: -0.2